## Bond lengths and angles of CN(C)[C@@H]1CC[C@@H]2[C@H](CCC[C@H]2C(=O)c2cccnc2)C1 (computed, gas phase, atoms numbered as in the SMILES, hydrogens last)

bond: length (Å)
- C1-N2: 1.450
- N2-C3: 1.452
- N2-C4: 1.465
- C4-C5: 1.523
- C5-C6: 1.525
- C6-C7: 1.527
- C7-C8: 1.532
- C8-C9: 1.524
- C9-C10: 1.522
- C10-C11: 1.522
- C11-C12: 1.539
- C12-C13: 1.516
- C13=O14: 1.216
- C13-C15: 1.498
- C15:C16: 1.395
- C16:C17: 1.383
- C17:C18: 1.393
- C18:N19: 1.334
- N19:C20: 1.336
- C8-C21: 1.526
- C21-C4: 1.532
- C12-C7: 1.528
- C20:C15: 1.395

angle: value (degrees)
- C1-N2-C3: 110.0
- C1-N2-C4: 112.3
- C3-N2-C4: 114.5
- N2-C4-C5: 111.5
- N2-C4-C21: 115.7
- C5-C4-C21: 109.7
- C4-C5-C6: 111.0
- C5-C6-C7: 111.5
- C6-C7-C8: 110.1
- C6-C7-C12: 111.9
- C8-C7-C12: 110.7
- C7-C8-C9: 111.4
- C7-C8-C21: 110.4
- C9-C8-C21: 111.5